Binding of pairs of molecules (computed, gas phase, best geometry found, against the relaxed molecules far apart, machine-learned potential, ±0.4 kJ/mol)

pair	energy gained on contact (kJ/mol)	closest contact
CCC/C=C/F with S	11.6	F···H 2.36 Å
C=CC[C@@H](F)Cl with C#N	13.4	F···H 2.20 Å
O=C(O)/C=C/Br with S	23.7	H···H 2.36 Å
C#CC(Cl)Cl with CC(C)=O	23.9	H···O 2.17 Å

18
CCC/C=C/F and S, energy gained on contact 11.6 kJ/mol
C -0.5645 -1.2729 -1.3105
C 0.9160 -0.9564 -1.1614
C 1.3516 -0.8289 0.3004
C 0.7549 0.3635 0.9796
C -0.0751 0.2639 2.0052
F -0.6077 1.3577 2.5925
H -0.8388 -1.3830 -2.3584
H -0.8111 -2.2051 -0.7999
H -1.1848 -0.4857 -0.8841
H 1.5084 -1.7421 -1.6331
H 1.1526 -0.0286 -1.6874
H 1.0744 -1.7364 0.8424
H 2.4399 -0.7527 0.3456
H 1.0014 1.3505 0.6053
H -0.4090 -0.6523 2.4690
S -1.7066 2.5369 -0.5551
H -1.5793 2.5065 0.7754
H -2.4223 3.6651 -0.5254

15
C=CC[C@@H](F)Cl and C#N, energy gained on contact 13.4 kJ/mol
C -1.2126 2.4582 1.3001
C -0.5785 1.6597 0.4440
C 0.2697 0.4997 0.8692
C -0.2859 -0.8024 0.3467
F -0.2855 -0.7846 -1.0305
Cl 0.6997 -2.1808 0.8682
H -1.8145 3.2854 0.9545
H -1.1365 2.3102 2.3694
H -0.6674 1.8322 -0.6213
H 1.2891 0.5957 0.4914
H 0.3163 0.4371 1.9557
H -1.3046 -0.9963 0.6687
C 1.5525 -2.7576 -2.8546
N 2.2288 -3.3417 -3.5838
H 0.9294 -2.2151 -2.1777

12
O=C(O)/C=C/Br and S, energy gained on contact 23.7 kJ/mol
O -0.6947 -0.6717 -0.3072
C 0.2461 -0.0085 0.0642
O 0.2777 0.6598 1.2232
C 1.5044 0.1757 -0.6915
C 1.6329 -0.4184 -1.8746
Br 3.1699 -0.2584 -2.9248
H -0.5729 0.5155 1.6772
H 2.2789 0.7890 -0.2572
H 0.8529 -1.0303 -2.3012
S -2.7736 -0.0851 2.3780
H -3.3603 0.9847 1.8316
H -2.5612 -0.6522 1.1822